## Calculated bonds broken and formed (gas phase, 298.15 K, bond dissociation enthalpies in kJ/mol, from a machine-learned potential, ±2 kJ/mol)

c1ccc(OCC2CC2)cc1 + CCl -> CC1CC1 + ClCOc1ccccc1: ΔH -2.0 kJ/mol
  broken: C-C in c1ccc(OCC2CC2)cc1 406.0, C-Cl in CCl 349.7
  formed: C-C in CC1CC1 412.3, C-Cl in ClCOc1ccccc1 345.4